# Bonds broken and formed, computed (gas phase, 298.15 K, bond dissociation enthalpies in kJ/mol, from a machine-learned potential, ±2 kJ/mol)

NC(=O)c1ccn[nH]1 + hydrogen chloride, Cl -> Clc1ccn[nH]1 + formamide, NC=O: ΔH 76.9 kJ/mol
  broken: C-C in NC(=O)c1ccn[nH]1 459.0, Cl-H in hydrogen chloride, Cl 431.1
  formed: C-Cl in Clc1ccn[nH]1 420.6, C-H in formamide, NC=O 392.6